## Conformers of CS(=O)(=O)c1ccnc(Cc2ccccc2)n1, computed (isolated molecules, atoms numbered as in the SMILES, hydrogens last, machine-learned potential, ±0.1 kcal/mol)

conformer: shape | ΔE (kcal/mol)
1: C1-S2-C5-C6 -135°; N8-C9-C10-C11 97°; C9-C10-C11-C12 98° | 0.00
2: C1-S2-C5-C6 -133°; N8-C9-C10-C11 101°; C9-C10-C11-C12 102° | 0.02
3: C1-S2-C5-C6 134°; N8-C9-C10-C11 -92°; C9-C10-C11-C12 -91° | 0.03
4: C1-S2-C5-C6 -130°; N8-C9-C10-C11 108°; C9-C10-C11-C12 -82° | 0.04
5: C1-S2-C5-C6 -136°; N8-C9-C10-C11 -89°; C9-C10-C11-C12 -83° | 0.37